# Electron affinities of radicals, calculated (isolated molecules, 298.15 K, ±3 kJ/mol)

| radical | anion | electron affinity (kJ/mol) |
| --- | --- | --- |
| [CH2]S(=O)(=O)C(F)Cc1ccc(C(F)(F)F)cc1 | [CH2-]S(=O)(=O)C(F)Cc1ccc(C(F)(F)F)cc1 | 269 |
| CS(=O)(=O)[C](F)Cc1ccc(C(F)(F)F)cc1 | CS(=O)(=O)[C-](F)Cc1ccc(C(F)(F)F)cc1 | 222 |
| CC(C)(C)c1cc([S])nnc1C(C)(C#N)CO | CC(C)(C)c1cc([S-])nnc1C(C)(C#N)CO | 321 |
| CC(C)(C)c1cc(S)nnc1C(C)(C#N)C[O] | CC(C)(C)c1cc(S)nnc1C(C)(C#N)C[O-] | 276 |
| [NH]CC1CCOCC1 | [NH-]CC1CCOCC1 | 84 |
| O=C([N]c1nnsc1Cc1nccnn1)c1ccsc1 | O=C([N-]c1nnsc1Cc1nccnn1)c1ccsc1 | 315 |